## Calculated enthalpies of isomers (isolated molecules, 298.15 K)

### C10H11F3O (±0.2 kcal/mol)

isomer: enthalpy above the lowest of these (kcal/mol)
CC(=O)C[C@H]1C=C[C@H](C(F)(F)F)C=C1: 0.6
CC(=O)C[C@H]1C=C[C@@H](C(F)(F)F)C=C1: 0.0

### C14H17NO2 (±0.7 kcal/mol)

CC(=O)c1cccc(COC#N)c1C(C)(C)C: 55.3
CC(=O)O[C@@H]1CCC=C[C@H]1c1ccc(N)cc1: 13.6
NC(=O)[C@@H]1CCC(=O)[C@@H](Cc2ccccc2)C1: 0.0
C=C[C@@H](OC/C=C/C(C)=O)c1ccc(N)cc1: 55.0
C=C(/C=C/c1ccc([N+](=O)[O-])cc1)C(C)(C)C: 98.2

### C13H22N6OS (±0.9 kcal/mol)

NC(=O)[C@@H](n1cnnn1)[C@]12CCCCNC[C@@H]1CSCC2: 0.0
CS[C@@H](C)N(C)c1ccoc1N(C)CN(C)c1nnc[nH]1: 19.3

### C8H12O (±0.19 kcal/mol)

C#C[C@H]1CC[C@@H](O)CC1: 0.2
C#C[C@H]1CC[C@H](O)CC1: 0.0

### C5H10SSi (±0.17 kcal/mol)

[SiH3]/C(=C/S)C1CC1: 0.0
[SiH3]/C(=C\S)C1CC1: 2.4

### C5H12FNOS (±0.19 kcal/mol)

C[S@@](=O)[C@H](CN)CCF: 0.9
C[S@@](=O)[C@@H](CN)CCF: 0.0

### C8H12O4 (±0.2 kcal/mol)

COC/C=C/[C@@H](C=O)CC(=O)O: 0.0
COC/C=C\[C@@H](C=O)CC(=O)O: 0.6

### C12H20N4O3S (±0.3 kcal/mol)

O=S(=O)(c1nc[nH]n1)[C@@]12CCCC[C@H]1CCN2CCO: 5.6
O=S(=O)(c1nc[nH]n1)[C@@]12CCCC[C@@H]1CCN2CCO: 0.0